# Conformers (calculated, gas phase, atoms numbered as in the SMILES, hydrogens last, ±0.4 kJ/mol)

## COc1ccnc2cccc(N(C)[C@@]3(SC)CC[C@H](CCO)C3)c12

conformer: shape | relative energy (kJ/mol)
1: C1-O2-C3-C4 0°; C10-C11-N12-C13 59°; C11-N12-C14-S15 80°; N12-C14-S15-C16 93°; C18-C19-C20-C21 -50° | 0.00
2: C1-O2-C3-C4 -4°; C10-C11-N12-C13 -100°; C11-N12-C14-S15 -128°; N12-C14-S15-C16 49°; C18-C19-C20-C21 73° | 2.65
3: C1-O2-C3-C4 1°; C10-C11-N12-C13 52°; C11-N12-C14-S15 77°; N12-C14-S15-C16 -83°; C18-C19-C20-C21 -76° | 3.68
4: C1-O2-C3-C4 -1°; C10-C11-N12-C13 118°; C11-N12-C14-S15 122°; N12-C14-S15-C16 -56°; C18-C19-C20-C21 -50° | 4.11
5: C1-O2-C3-C4 -2°; C10-C11-N12-C13 -110°; C11-N12-C14-S15 46°; N12-C14-S15-C16 50°; C18-C19-C20-C21 59° | 10.15

## O=C(O)OB(O)c1cccc([C@@H](F)c2csnn2)c1/C=N/O

1: O1-C2-O3-H23 0°; O1-C2-O4-B5 1°; C2-O4-B5-O6 0°; O4-B5-O6-H24 -1°; O4-B5-C7-C8 152°; hydrogen bond O6-H···O1 1.86 Å | 0.00
2: O1-C2-O3-H23 0°; O1-C2-O4-B5 0°; C2-O4-B5-O6 0°; O4-B5-O6-H24 0°; O4-B5-C7-C8 -5°; hydrogen bond O6-H···O1 1.85 Å | 4.90

## O=C(O)[C@@H](CO)C(F)(F)F

1: O1-C2-O3-H11 -1°; O1-C2-C4-C5 -10°; C2-C4-C5-O6 -59°; C4-C5-O6-H15 74°; C2-C4-C7-F8 -172°; hydrogen bond O6-H···O1 2.21 Å | 0.00
2: O1-C2-O3-H11 -2°; O1-C2-C4-C5 -13°; C2-C4-C5-O6 65°; C4-C5-O6-H15 -64°; C2-C4-C7-F8 75°; hydrogen bond O6-H···O1 2.15 Å | 3.14
3: O1-C2-O3-H11 2°; O1-C2-C4-C5 -111°; C2-C4-C5-O6 45°; C4-C5-O6-H15 64°; C2-C4-C7-F8 174° | 5.22
4: O1-C2-O3-H11 -1°; O1-C2-C4-C5 -43°; C2-C4-C5-O6 -67°; C4-C5-O6-H15 163°; C2-C4-C7-F8 -69° | 6.46
5: O1-C2-O3-H11 -2°; O1-C2-C4-C5 -17°; C2-C4-C5-O6 -158°; C4-C5-O6-H15 -71°; C2-C4-C7-F8 68° | 8.49

## O=C(/C=C/[C@@H](O)C(=O)O)Cc1ccccc1

1: O1-C2-C3-C4 -177°; C3-C4-C5-O6 -2°; C4-C5-O6-H20 118°; C4-C5-C7-O8 -120°; C5-C7-O9-H21 -180°; hydrogen bond O6-H···O8 2.07 Å | 0.00
2: O1-C2-C3-C4 -178°; C3-C4-C5-O6 129°; C4-C5-O6-H20 117°; C4-C5-C7-O8 -115°; C5-C7-O9-H21 -179°; hydrogen bond O6-H···O8 2.05 Å | 2.31
3: O1-C2-C3-C4 1°; C3-C4-C5-O6 -3°; C4-C5-O6-H20 122°; C4-C5-C7-O8 -122°; C5-C7-O9-H21 -180°; hydrogen bond O6-H···O8 2.05 Å | 2.77
4: O1-C2-C3-C4 0°; C3-C4-C5-O6 -3°; C4-C5-O6-H20 119°; C4-C5-C7-O8 -120°; C5-C7-O9-H21 -179°; hydrogen bond O6-H···O8 2.05 Å | 2.79
5: O1-C2-C3-C4 6°; C3-C4-C5-O6 -118°; C4-C5-O6-H20 90°; C4-C5-C7-O8 -99°; C5-C7-O9-H21 -178°; hydrogen bond O6-H···O8 2.22 Å | 8.53

## COC(=O)c1c[nH]c2cc(C(N)=O)ccc12

1: C1-O2-C3-O4 0°; O2-C3-C5-C6 0°; C9-C10-C11-N12 163°; C10-C11-N12-H23 -171° | 0.00
2: C1-O2-C3-O4 0°; O2-C3-C5-C6 -180°; C9-C10-C11-N12 -164°; C10-C11-N12-H23 22° | 1.46
3: C1-O2-C3-O4 0°; O2-C3-C5-C6 0°; C9-C10-C11-N12 23°; C10-C11-N12-H23 26° | 5.34
4: C1-O2-C3-O4 0°; O2-C3-C5-C6 -179°; C9-C10-C11-N12 -22°; C10-C11-N12-H23 -171° | 5.80